Electron affinities of radicals (computed, gas phase, 298.15 K, ±2 kJ/mol):

| radical | anion | electron affinity (kJ/mol) |
| --- | --- | --- |
| COC(=O)[C]1CCCC(OC(C)=O)C1 | COC(=O)[C-]1CCCC(OC(C)=O)C1 | 163.5 |
| [CH2]C(=O)OC1CCCC(C(=O)OC)C1 | [CH2-]C(=O)OC1CCCC(C(=O)OC)C1 | 185.7 |